**Enthalpies of isomers (computed, isolated molecules, 298.15 K)**

C8H14O2 (±0.8 kJ/mol)

| isomer | enthalpy above the lowest of these (kJ/mol) |
| --- | --- |
| CC[C@@H]1CCC[C@@H](C=O)O1 | 4.2 |
| CC[C@@H]1CCC[C@H](C=O)O1 | 0.0 |

C4H7NO3 (±1.5 kJ/mol)

| isomer | enthalpy above the lowest of these (kJ/mol) |
| --- | --- |
| C=CN(OC)C(=O)O | 270.9 |
| C=CCN(O)C(=O)O | 245.2 |
| C=C(C)N(O)C(=O)O | 230.3 |
| O=C(O)[C@@H]1COCN1 | 106.0 |
| CC(=O)CNC(=O)O | 7.7 |
| CCN(C=O)C(=O)O | 0.0 |

C10H12FN (±0.9 kJ/mol)

| isomer | enthalpy above the lowest of these (kJ/mol) |
| --- | --- |
| C/N=C(/F)Cc1ccc(C)cc1 | 13.0 |
| C/N=C(\F)Cc1ccc(C)cc1 | 0.0 |

C11H18BNO3Si (±3 kJ/mol)

| isomer | enthalpy above the lowest of these (kJ/mol) |
| --- | --- |
| Cc1cc(/C=N/O)cc([Si](C)(C)CB(O)O)c1 | 187.8 |
| Cc1cc([Si](C)(C)C)c(B(O)O)cc1C(N)=O | 0.0 |

C15H15N5O4 (±4 kJ/mol)

| isomer | enthalpy above the lowest of these (kJ/mol) |
| --- | --- |
| Cc1cnc2n[nH]nc2c1OCc1ccc([N+](=O)[O-])cc1CCO | 207.0 |
| N#Cc1cccc(O[C@@H](Nc2cncc(CCO)c2N)[N+](=O)[O-])c1 | 153.4 |
| COC(=O)[C@@]1(NC(=O)c2cc[nH]c2)CCN[C@@H]1C#Cc1cnno1 | 136.1 |
| C=CN(c1nnc[nH]1)c1cc(OCC(=O)OC)cc(C#N)c1CO | 0.0 |

C8H15ClN2O (±0.9 kJ/mol)

| isomer | enthalpy above the lowest of these (kJ/mol) |
| --- | --- |
| CCN[C@@H]1C[C@@H](Cl)[C@@H](C(N)=O)C1 | 8.2 |
| CCN[C@@H]1C[C@H](Cl)[C@H](C(N)=O)C1 | 4.9 |
| CCN[C@H]1C[C@@H](Cl)[C@H](C(N)=O)C1 | 4.6 |
| CCN[C@@H]1C[C@@H](Cl)[C@H](C(N)=O)C1 | 0.0 |

C14H20OSi (±3 kJ/mol)

| isomer | enthalpy above the lowest of these (kJ/mol) |
| --- | --- |
| C=CO[C@@H](/C=C/[Si](C)(C)C)c1ccccc1 | 165.5 |
| C[Si](C)(C)[C@@H]1CC[C@H](c2ccccc2)C1=O | 0.0 |

C11H15N (±0.9 kJ/mol)

| isomer | enthalpy above the lowest of these (kJ/mol) |
| --- | --- |
| N#CC/C=C\[C@@H]1C[C@@H]1C1CCC1 | 9.3 |
| N#CC/C=C\[C@@H]1C[C@H]1C1CCC1 | 4.6 |
| N#CC/C=C/[C@@H]1C[C@H]1C1CCC1 | 2.4 |
| N#CC/C=C/[C@@H]1C[C@@H]1C1CCC1 | 0.0 |